Calculated electron affinities of radicals (isolated molecules, 298.15 K, from a machine-learned potential, ±0.5 kcal/mol)

radical: anion, electron affinity (kcal/mol)
[CH2]C(=O)c1ccnc(S)c1: [CH2-]C(=O)c1ccnc(S)c1, 57.0
CC(=O)c1ccnc([S])c1: CC(=O)c1ccnc([S-])c1, 66.7
CC(C)(C)c1cc([O])ccn1: CC(C)(C)c1cc([O-])ccn1, 68.4